Deprotonation enthalpies (calculated, gas phase, 298.15 K, ±0.02 eV)

OB(O)C1CCCC2(F)CCCCCC2NC1

ion formed: atom | deprotonation enthalpy (eV)
[O-]B(O)C1CCCC2(F)CCCCCC2NC1: O | 15.540
OB(O)C1CCCC2(F)CCCCCC2[N-]C1: N | 16.348

C#Cc1ccnc(C(N)=O)c1

C#Cc1ccnc(C([NH-])=O)c1: N | 15.589

C=Cc1cnc(CO)nc1

C=Cc1cnc(C[O-])nc1: O | 16.212